Reaction energies, calculated (gas phase, 298.15 K, from a machine-learned potential, ±2 kJ/mol):

reaction: type | reaction enthalpy (kJ/mol) | ΔG (kJ/mol) | log10 K
Cn1cnnc1O + chlorine, ClCl → Oc1nncn1CCl + hydrogen chloride, Cl: chlorination of a saturated carbon | -110.8 | -107.1 | 18.8